Bond dissociation enthalpies, calculated (isolated molecules, 298.15 K, some bonds left out, machine-learned potential, ±0.5 kcal/mol)

CC(=O)NC(=O)CC(=O)Cc1ccccc1:

bond: radicals formed, bond dissociation enthalpy (kcal/mol)
C-C: [CH3] + O=[C]NC(=O)CC(=O)Cc1ccccc1, 90.1
C-N: C[C]=O + [NH]C(=O)CC(=O)Cc1ccccc1, 102.5
C-N: CC([NH])=O + O=[C]CC(=O)Cc1ccccc1, 101.9
C-C: CC(=O)N[C]=O + [CH2]C(=O)Cc1ccccc1, 82.7
C-C: [CH2]C(=O)NC(C)=O + O=[C]Cc1ccccc1, 81.5
C-C: CC(=O)NC(=O)C[C]=O + [CH2]c1ccccc1, 74.2
C-C: [CH2]C(=O)CC(=O)NC(C)=O + [c]1ccccc1, 97.8
C-H: [CH2]C(=O)NC(=O)CC(=O)Cc1ccccc1 + [H], 98.0
N-H: CC(=O)[N]C(=O)CC(=O)Cc1ccccc1 + [H], 114.6
C-H: CC(=O)NC(=O)[CH]C(=O)Cc1ccccc1 + [H], 94.7
C-H: CC(=O)NC(=O)CC(=O)[CH]c1ccccc1 + [H], 84.1
C-H: CC(=O)NC(=O)CC(=O)Cc1[c]cccc1 + [H], 113.4
C-H: CC(=O)NC(=O)CC(=O)Cc1c[c]ccc1 + [H], 113.0
C-H: CC(=O)NC(=O)CC(=O)Cc1cc[c]cc1 + [H], 113.1

CC(=O)OC(=O)CC(=O)CC#N:

C-C: [CH3] + N#CCC(=O)CC(=O)O[C]=O, 93.0
C-O: C[C]=O + N#CCC(=O)CC([O])=O, 92.9
C-O: CC([O])=O + N#CCC(=O)C[C]=O, 90.4
C-C: CC(=O)O[C]=O + [CH2]C(=O)CC#N, 82.4
C-C: [CH2]C(=O)OC(C)=O + N#CC[C]=O, 81.0
C-C: CC(=O)OC(=O)C[C]=O + [CH2]C#N, 75.8
C-C: [CH2]C(=O)CC(=O)OC(C)=O + [C]#N, 112.4
C-H: [CH2]C(=O)OC(=O)CC(=O)CC#N + [H], 98.8
C-H: CC(=O)OC(=O)[CH]C(=O)CC#N + [H], 94.2
C-H: CC(=O)OC(=O)CC(=O)[CH]C#N + [H], 91.6

CC(C)(C)C(=O)CC(=O)CO:

C-C: [CH3] + C[C](C)C(=O)CC(=O)CO, 77.1
C-C: C[C](C)C + O=[C]CC(=O)CO, 82.1
C-C: CC(C)(C)[C]=O + [CH2]C(=O)CO, 75.9
C-C: [CH2]C(=O)C(C)(C)C + O=[C]CO, 80.2
C-C: CC(C)(C)C(=O)C[C]=O + [CH2]O, 83.7
C-O: [CH2]C(=O)CC(=O)C(C)(C)C + [OH], 89.8
C-H: [CH2]C(C)(C)C(=O)CC(=O)CO + [H], 101.4
C-H: CC(C)(C)C(=O)[CH]C(=O)CO + [H], 91.6
C-H: CC(C)(C)C(=O)CC(=O)[CH]O + [H], 80.7
O-H: CC(C)(C)C(=O)CC(=O)C[O] + [H], 106.6

CC(C)(C)C(=O)CC(=O)[N+](=O)[O-]:

C-C: [CH3] + C[C](C)C(=O)CC(=O)[N+](=O)[O-], 77.7
C-C: C[C](C)C + O=[C]CC(=O)[N+](=O)[O-], 83.9
C-C: CC(C)(C)[C]=O + [CH2]C(=O)[N+](=O)[O-], 75.9
C-H: [CH2]C(C)(C)C(=O)CC(=O)[N+](=O)[O-] + [H], 101.7
C-H: CC(C)(C)C(=O)[CH]C(=O)[N+](=O)[O-] + [H], 95.4
C-N: CC(C)(C)C(=O)C[C]=O + O=[N+][O-], 52.4

CC(C)(C)C(=O)CC(=O)c1ccc(C#N)cc1:

C-C: [CH3] + C[C](C)C(=O)CC(=O)c1ccc(C#N)cc1, 77.8
C-C: C[C](C)C + N#Cc1ccc(C(=O)C[C]=O)cc1, 81.8
C-C: CC(C)(C)[C]=O + [CH2]C(=O)c1ccc(C#N)cc1, 75.9
C-C: [CH2]C(=O)C(C)(C)C + N#Cc1ccc([C]=O)cc1, 78.4
C-C: CC(C)(C)C(=O)C[C]=O + N#Cc1cc[c]cc1, 98.4
C-C: CC(C)(C)C(=O)CC(=O)c1cc[c]cc1 + [C]#N, 132.6
C-H: [CH2]C(C)(C)C(=O)CC(=O)c1ccc(C#N)cc1 + [H], 100.3
C-H: CC(C)(C)C(=O)[CH]C(=O)c1ccc(C#N)cc1 + [H], 93.9
C-H: CC(C)(C)C(=O)CC(=O)c1[c]cc(C#N)cc1 + [H], 113.3
C-H: CC(C)(C)C(=O)CC(=O)c1c[c]c(C#N)cc1 + [H], 114.8

CC(C)C(=O)CC(=O)C(C)C:

C-C: [CH3] + C[CH]C(=O)CC(=O)C(C)C, 79.6
C-C: C[CH]C + CC(C)C(=O)C[C]=O, 83.0
C-C: CC(C)[C]=O + [CH2]C(=O)C(C)C, 77.1
C-H: [CH2]C(C)C(=O)CC(=O)C(C)C + [H], 101.2
C-H: C[C](C)C(=O)CC(=O)C(C)C + [H], 88.0
C-H: CC(C)C(=O)[CH]C(=O)C(C)C + [H], 91.9

CC(C)C(=O)CC(=O)CO:

C-C: [CH3] + C[CH]C(=O)CC(=O)CO, 80.1
C-C: C[CH]C + O=[C]CC(=O)CO, 84.0
C-C: CC(C)[C]=O + [CH2]C(=O)CO, 77.0
C-C: [CH2]C(=O)C(C)C + O=[C]CO, 80.3
C-C: CC(C)C(=O)C[C]=O + [CH2]O, 83.6
C-O: [CH2]C(=O)CC(=O)C(C)C + [OH], 89.9
C-H: [CH2]C(C)C(=O)CC(=O)CO + [H], 102.0
C-H: C[C](C)C(=O)CC(=O)CO + [H], 87.6
C-H: CC(C)C(=O)[CH]C(=O)CO + [H], 92.6
C-H: CC(C)C(=O)CC(=O)[CH]O + [H], 80.9
O-H: CC(C)C(=O)CC(=O)C[O] + [H], 106.9

CC(C)C(=O)CC(=O)c1ccc(Cl)cc1:

C-C: [CH3] + C[CH]C(=O)CC(=O)c1ccc(Cl)cc1, 79.3
C-C: C[CH]C + O=[C]CC(=O)c1ccc(Cl)cc1, 83.7
C-C: CC(C)[C]=O + [CH2]C(=O)c1ccc(Cl)cc1, 77.5
C-C: [CH2]C(=O)C(C)C + O=[C]c1ccc(Cl)cc1, 78.3
C-C: CC(C)C(=O)C[C]=O + Clc1cc[c]cc1, 99.8
C-Cl: CC(C)C(=O)CC(=O)c1cc[c]cc1 + [Cl], 96.9
C-H: [CH2]C(C)C(=O)CC(=O)c1ccc(Cl)cc1 + [H], 101.3
C-H: C[C](C)C(=O)CC(=O)c1ccc(Cl)cc1 + [H], 87.0
C-H: CC(C)C(=O)[CH]C(=O)c1ccc(Cl)cc1 + [H], 93.0
C-H: CC(C)C(=O)CC(=O)c1[c]cc(Cl)cc1 + [H], 113.0
C-H: CC(C)C(=O)CC(=O)c1c[c]c(Cl)cc1 + [H], 114.6